Calculated proton affinities (isolated molecules, 298.15 K, ±2 kJ/mol)

**Sc1nccc(Cc2ccccc2)n1**

ion formed,atom,proton affinity (kJ/mol)
Sc1nccc(Cc2ccccc2)[nH+]1,N,934
Sc1nc(Cc2ccccc2)cc[nH+]1,N,919
[SH2+]c1nccc(Cc2ccccc2)n1,S,784

**CC(=O)C1CCC(c2cccs2)C1**

ion formed,atom,proton affinity (kJ/mol)
CC(=[OH+])C1CCC(c2cccs2)C1,O,882

**O=C1CC(Cc2ccccc2)CCN1C1CC1**

ion formed,atom,proton affinity (kJ/mol)
[OH+]=C1CC(Cc2ccccc2)CCN1C1CC1,O,944

**CSc1nc(NC(C)=O)cc(C(C)(C)C)n1**

ion formed,atom,proton affinity (kJ/mol)
CSc1nc(NC(C)=O)cc(C(C)(C)C)[nH+]1,N,970
CSc1nc(C(C)(C)C)cc(NC(C)=O)[nH+]1,N,964
CSc1nc(NC(C)=[OH+])cc(C(C)(C)C)n1,O,930
C[SH+]c1nc(NC(C)=O)cc(C(C)(C)C)n1,S,845

**CS(=O)(=O)c1nc(C(F)(F)F)c[nH]1**

ion formed,atom,proton affinity (kJ/mol)
CS(=O)(=O)c1[nH]cc(C(F)(F)F)[nH+]1,N,860
CS(=O)(=[OH+])c1nc(C(F)(F)F)c[nH]1,O,780

**NC(C(=O)O)C(=O)NCS**

ion formed,atom,proton affinity (kJ/mol)
[NH3+]C(C(=O)O)C(=O)NCS,N,899
NC(C(=O)O)C(=[OH+])NCS,O,885
NC(C(=O)O)C(=O)NC[SH2+],S,796

**N=CC=CC1CC1**

ion formed,atom,proton affinity (kJ/mol)
[NH2+]=CC=CC1CC1,N,962

**CSC1CC(C2CC2)CCC1=O**

ion formed,atom,proton affinity (kJ/mol)
C[SH+]C1CC(C2CC2)CCC1=O,S,865
CSC1CC(C2CC2)CCC1=[OH+],O,865

**O=C(C=CO)CC1CC1**

ion formed,atom,proton affinity (kJ/mol)
OC=CC(=[OH+])CC1CC1,O,870

**COC(=O)C(N)C(=O)OCOC(C)=O**

ion formed,atom,proton affinity (kJ/mol)
COC(=O)C([NH3+])C(=O)OCOC(C)=O,N,933
COC(=O)C(N)C(=[OH+])OCOC(C)=O,O,872
COC(=[OH+])C(N)C(=O)OCOC(C)=O,O,870
COC(=O)C(N)C(=O)OCOC(C)=[OH+],O,861

**CC(C)c1cncc(C(=O)O)c1**

ion formed,atom,proton affinity (kJ/mol)
CC(C)c1c[nH+]cc(C(=O)O)c1,N,932
CC(C)c1cncc(C(O)=[OH+])c1,O,813

**C[Si](C)(C)C(O)C=CCO**

ion formed,atom,proton affinity (kJ/mol)
C[Si](C)(C)C(O)C=CC[OH2+],O,883
C[Si](C)(C)C([OH2+])C=CCO,O,882